Isomers of C8H8N2O2S, computed (isolated molecules, 298.15 K, ±0.6 kcal/mol)

isomer	enthalpy above the lowest of these (kcal/mol)
O/N=C/c1ccc(/C=N/O)c(S)c1	71.3
CC#Cc1ccnc(S(C)(=O)=O)n1	54.5
C=CC(=C)c1snnc1C(=O)OC	45.2
CNS(=O)(=O)c1cccc(C#N)c1	16.0
CS(=O)(=O)c1ccc2nc[nH]c2c1	0.0